Conformers (calculated, isolated molecules, atoms numbered as in the SMILES, hydrogens last, ±0.1 kcal/mol)

Nc1cc(F)c(CO)c(Cl)c1:

conformer	shape	ΔE (kcal/mol)
1	H12-N1-C2-C3 -26°; C4-C6-C7-O8 -107°; C6-C7-O8-H17 -67°	0.00
2	H12-N1-C2-C3 26°; C4-C6-C7-O8 97°; C6-C7-O8-H17 -61°	0.86
3	H12-N1-C2-C3 -26°; C4-C6-C7-O8 96°; C6-C7-O8-H17 174°	1.67

Nc1cc(F)ccc1S(N)(=O)=O:

conformer	shape	ΔE (kcal/mol)
1	H13-N1-C2-C3 15°; C7-C8-S9-N10 110°; C8-S9-N10-H18 -68°; hydrogen bond N1-H···O12 2.06 Å	0.00
2	H13-N1-C2-C3 17°; C7-C8-S9-N10 106°; C8-S9-N10-H18 130°; hydrogen bond N1-H···O12 2.04 Å	1.35
3	H13-N1-C2-C3 -167°; C7-C8-S9-N10 51°; C8-S9-N10-H18 -142°; hydrogen bond N1-H···O12 1.92 Å	3.41

Nc1cc(F)nc(CO[C@@H]2Cc3cccnc32)c1Br:

conformer	shape	ΔE (kcal/mol)
1	H20-N1-C2-C3 22°; N6-C7-C8-O9 107°; C7-C8-O9-C10 -62°; C8-O9-C10-C11 -168°	0.00
2	H20-N1-C2-C3 163°; N6-C7-C8-O9 -111°; C7-C8-O9-C10 60°; C8-O9-C10-C11 48°	0.62
3	H20-N1-C2-C3 -164°; N6-C7-C8-O9 -109°; C7-C8-O9-C10 -172°; C8-O9-C10-C11 171°	0.70
4	H20-N1-C2-C3 -20°; N6-C7-C8-O9 -106°; C7-C8-O9-C10 70°; C8-O9-C10-C11 -87°	1.13
5	H20-N1-C2-C3 -164°; N6-C7-C8-O9 -3°; C7-C8-O9-C10 79°; C8-O9-C10-C11 171°	1.38

Nc1cc(N(N)[C@@H](O)c2cnccn2)c(F)c2nn[nH]c12:

conformer	shape	ΔE (kcal/mol)
1	H22-N1-C2-C3 -131°; C3-C4-N5-N6 116°; C4-N5-N6-H25 71°; C4-N5-C7-O8 72°; N5-C7-O8-H28 121°; hydrogen bond O8-H···N14 1.96 Å	0.00
2	H22-N1-C2-C3 8°; C3-C4-N5-N6 117°; C4-N5-N6-H25 73°; C4-N5-C7-O8 71°; N5-C7-O8-H28 118°; hydrogen bond O8-H···N14 1.95 Å	0.16
3	H22-N1-C2-C3 -131°; C3-C4-N5-N6 -139°; C4-N5-N6-H25 81°; C4-N5-C7-O8 -58°; N5-C7-O8-H28 99°; hydrogen bond O8-H···N14 2.05 Å	2.63
4	H22-N1-C2-C3 7°; C3-C4-N5-N6 -49°; C4-N5-N6-H25 147°; C4-N5-C7-O8 81°; N5-C7-O8-H28 125°; hydrogen bond O8-H···N14 1.98 Å	3.39
5	H22-N1-C2-C3 -132°; C3-C4-N5-N6 35°; C4-N5-N6-H25 80°; C4-N5-C7-O8 179°; N5-C7-O8-H28 85°; hydrogen bond N6-H···O8 2.16 Å; hydrogen bond O8-H···N14 2.11 Å	4.61

Nc1cc(N)c(C(=O)c2ncc(C(=O)C(F)(F)F)s2)cn1:

conformer	shape	ΔE (kcal/mol)
1	H22-N1-C2-C3 -166°; C3-C4-N5-H25 177°; C4-C6-C7-O8 4°; C6-C7-C9-N10 5°; C11-C12-C13-O14 -180°; hydrogen bond N5-H···O8 1.87 Å	0.00
2	H22-N1-C2-C3 20°; C3-C4-N5-H25 -2°; C4-C6-C7-O8 -5°; C6-C7-C9-N10 -15°; C11-C12-C13-O14 180°; hydrogen bond N5-H···O8 1.87 Å	0.05

Nc1cc(/N=C\[C@@]2(C(=O)O)C[C@@H](NB(O)O)O2)cnn1:

conformer	shape	ΔE (kcal/mol)
1	H21-N1-C2-C3 -166°; C3-C4-N5-C6 103°; N5-C6-C7-C8 168°; C6-C7-C8-O9 29°; C7-C8-O10-H25 -177°; hydrogen bond O15-H···N20 2.14 Å	0.00
2	H21-N1-C2-C3 41°; C3-C4-N5-C6 115°; N5-C6-C7-C8 120°; C6-C7-C8-O9 55°; C7-C8-O10-H25 -1°; hydrogen bond O10-H···O17 1.93 Å	2.16
3	H21-N1-C2-C3 32°; C3-C4-N5-C6 -67°; N5-C6-C7-C8 -44°; C6-C7-C8-O9 140°; C7-C8-O10-H25 -177°	5.55
4	H21-N1-C2-C3 164°; C3-C4-N5-C6 116°; N5-C6-C7-C8 122°; C6-C7-C8-O9 78°; C7-C8-O10-H25 178°	7.41